Enthalpies of homolysis, calculated (isolated molecules, 298.15 K, ±0.5 kcal/mol)

**CS(=O)C(C=O)C=CC#N**

| bond | radicals formed | enthalpy of homolysis (kcal/mol) |
| --- | --- | --- |
| C-S | C[S]=O + N#CC=C[CH]C=O | 31.1 |
| C-S | [CH3] (methyl radical) + N#CC=CC(C=O)[S]=O | 55.4 |
| C-C | CS(=O)[CH]C=CC#N + [CH]=O (formyl radical) | 63.5 |
| C-H | CS(=O)[C](C=O)C=CC#N + [H] (hydrogen atom) | 78.4 |
| C-H | CS(=O)C([C]=O)C=CC#N + [H] (hydrogen atom) | 91.4 |
| C-C | CS(=O)[CH]C=O + [CH]=CC#N | 95.3 |
| C-H | [CH2]S(=O)C(C=O)C=CC#N + [H] (hydrogen atom) | 101.4 |
| C-H | CS(=O)C(C=O)C=[C]C#N + [H] (hydrogen atom) | 107.7 |
| C-H | CS(=O)C([C]=CC#N)C=O + [H] (hydrogen atom) | 110.7 |
| C-C | [CH]=CC(C=O)S(C)=O + [C]#N | 131.7 |

**CS(=O)C(C=O)C=CC(N)=O**

| bond | radicals formed | enthalpy of homolysis (kcal/mol) |
| --- | --- | --- |
| C-S | C[S]=O + NC(=O)C=C[CH]C=O | 33.7 |
| C-S | [CH3] (methyl radical) + NC(=O)C=CC(C=O)[S]=O | 55.8 |
| C-C | CS(=O)[CH]C=CC(N)=O + [CH]=O (formyl radical) | 67.4 |
| C-H | CS(=O)[C](C=O)C=CC(N)=O + [H] (hydrogen atom) | 78.9 |
| C-H | CS(=O)C([C]=O)C=CC(N)=O + [H] (hydrogen atom) | 91.1 |
| C-C | CS(=O)[CH]C=O + [CH]=CC(N)=O | 94.8 |
| C-N | CS(=O)C(C=O)C=C[C]=O + [NH2] (amino radical) | 100.5 |
| C-C | [CH]=CC(C=O)S(C)=O + N[C]=O | 101.0 |
| C-H | [CH2]S(=O)C(C=O)C=CC(N)=O + [H] (hydrogen atom) | 102.0 |
| C-H | CS(=O)C([C]=CC(N)=O)C=O + [H] (hydrogen atom) | 108.8 |
| C-H | CS(=O)C(C=O)C=[C]C(N)=O + [H] (hydrogen atom) | 109.8 |
| N-H | CS(=O)C(C=O)C=CC([NH])=O + [H] (hydrogen atom) | 113.7 |

**CS(=O)C(C=O)C=CCC(=O)O**

| bond | radicals formed | enthalpy of homolysis (kcal/mol) |
| --- | --- | --- |
| C-S | C[S]=O + O=C[CH]C=CCC(=O)O | 34.4 |
| C-S | [CH3] (methyl radical) + O=CC(C=CCC(=O)O)[S]=O | 57.2 |
| C-C | CS(=O)[CH]C=CCC(=O)O + [CH]=O (formyl radical) | 68.9 |
| C-C | [CH2]C=CC(C=O)S(C)=O + O=[C]O | 78.5 |
| C-H | CS(=O)[C](C=O)C=CCC(=O)O + [H] (hydrogen atom) | 81.5 |
| C-H | CS(=O)C(C=O)C=C[CH]C(=O)O + [H] (hydrogen atom) | 82.9 |
| C-H | CS(=O)C([C]=O)C=CCC(=O)O + [H] (hydrogen atom) | 90.0 |
| C-C | CS(=O)[CH]C=O + [CH]=CCC(=O)O | 95.8 |
| C-C | [CH]=CC(C=O)S(C)=O + [CH2]C(=O)O | 99.4 |
| C-H | [CH2]S(=O)C(C=O)C=CCC(=O)O + [H] (hydrogen atom) | 102.5 |
| C-H | CS(=O)C(C=O)C=[C]CC(=O)O + [H] (hydrogen atom) | 109.9 |
| C-H | CS(=O)C([C]=CCC(=O)O)C=O + [H] (hydrogen atom) | 111.1 |
| C-O | CS(=O)C(C=O)C=CC[C]=O + [OH] (hydroxyl radical) | 111.3 |
| O-H | CS(=O)C(C=O)C=CCC([O])=O + [H] (hydrogen atom) | 111.5 |

**CS(=O)C=CCC=O**

| bond | radicals formed | enthalpy of homolysis (kcal/mol) |
| --- | --- | --- |
| C-S | [CH3] (methyl radical) + O=CCC=C[S]=O | 51.4 |
| C-S | C[S]=O + [CH]=CCC=O | 64.4 |
| C-C | [CH2]C=CS(C)=O + [CH]=O (formyl radical) | 67.6 |
| C-H | CS(=O)C=C[CH]C=O + [H] (hydrogen atom) | 79.2 |
| C-H | CS(=O)C=CC[C]=O + [H] (hydrogen atom) | 89.4 |
| C-C | [CH]=CS(C)=O + [CH2]C=O | 92.8 |
| C-H | [CH2]S(=O)C=CCC=O + [H] (hydrogen atom) | 102.4 |
| C-H | CS(=O)C=[C]CC=O + [H] (hydrogen atom) | 105.1 |
| C-H | CS(=O)[C]=CCC=O + [H] (hydrogen atom) | 108.6 |

**CSC(C=O)C=CC#N**

| bond | radicals formed | enthalpy of homolysis (kcal/mol) |
| --- | --- | --- |
| C-S | C[S] + N#CC=C[CH]C=O | 52.4 |
| C-C | CS[CH]C=CC#N + [CH]=O (formyl radical) | 60.3 |
| C-H | CS[C](C=O)C=CC#N + [H] (hydrogen atom) | 74.7 |
| C-S | [CH3] (methyl radical) + N#CC=CC([S])C=O | 75.4 |
| C-C | CS[CH]C=O + [CH]=CC#N | 86.0 |
| C-H | CSC([C]=O)C=CC#N + [H] (hydrogen atom) | 91.2 |
| C-H | [CH2]SC(C=O)C=CC#N + [H] (hydrogen atom) | 95.0 |
| C-H | CSC(C=O)C=[C]C#N + [H] (hydrogen atom) | 107.5 |
| C-H | CSC([C]=CC#N)C=O + [H] (hydrogen atom) | 110.5 |
| C-C | [CH]=CC(C=O)SC + [C]#N | 132.4 |

**CSC(C=O)C=CC(C)C**

| bond | radicals formed | enthalpy of homolysis (kcal/mol) |
| --- | --- | --- |
| C-S | C[S] + CC(C)C=C[CH]C=O | 52.5 |
| C-C | CS[CH]C=CC(C)C + [CH]=O (formyl radical) | 65.5 |
| C-C | C[CH]C=CC(C=O)SC + [CH3] (methyl radical) | 73.6 |
| C-S | [CH3] (methyl radical) + CC(C)C=CC([S])C=O | 75.0 |
| C-H | CS[C](C=O)C=CC(C)C + [H] (hydrogen atom) | 77.0 |
| C-H | CSC(C=O)C=C[C](C)C + [H] (hydrogen atom) | 81.7 |
| C-C | CS[CH]C=O + [CH]=CC(C)C | 83.6 |
| C-H | CSC([C]=O)C=CC(C)C + [H] (hydrogen atom) | 90.5 |
| C-H | [CH2]SC(C=O)C=CC(C)C + [H] (hydrogen atom) | 94.5 |
| C-C | [CH]=CC(C=O)SC + C[CH]C (isopropyl radical) | 100.0 |
| C-H | [CH2]C(C)C=CC(C=O)SC + [H] (hydrogen atom) | 102.6 |
| C-H | CSC([C]=CC(C)C)C=O + [H] (hydrogen atom) | 108.4 |
| C-H | CSC(C=O)C=[C]C(C)C + [H] (hydrogen atom) | 108.5 |